Interaction energies (computed, isolated molecules, molecules kept rigid in the shapes that they have in contact, zero with the same shapes far apart, ±0.1 kcal/mol):

[C-]#N and CC(N)=O, N···H:

distance (Å): interaction energy (kcal/mol)
1.40: -15.6
1.60: -22.6
1.80: -24.1
2.00: -23.3
2.20: -21.4
2.50: -18.3
2.80: -15.4
3.30: -11.6
3.80: -9.1
4.80: -6.0
5.80: -4.2
7.80: -2.6

C[P@@H]CC#N and S, N···S:

3.21: -2.1
3.41: -3.4
3.61: -3.7
3.81: -3.5
4.01: -3.2
4.31: -2.5
4.61: -2.0
5.11: -1.3
5.61: -0.8
6.61: -0.4
7.61: -0.2
9.61: -0.1